# Tautomeric equilibria (computed, gas phase, 298.15 K, ±1.7 kJ/mol)

tautomer A: tautomer B; ΔH (A to B) (kJ/mol); ΔG (A to B) (kJ/mol)
FC(F)(F)c1cnn[nH]1: FC(F)(F)c1c[nH]nn1; -9; -9
FC(F)(F)c1cnn[nH]1: FC(F)(F)c1cn[nH]n1; -22; -21
COCOC(=O)CON=O: COCOC(O)=CON=O; 95; 95